## Calculated reaction energies (gas phase, 298.15 K, machine-learned potential, ±0.03 eV)

reaction: type | heat of reaction (eV) | Gibbs energy of reaction (eV) | log10 K
NC(=O)c1ccsc1Cl + hydrogen chloride, Cl = NC(=O)c1ccsc1 + chlorine, ClCl: reverse of the chlorination of the aromatic ring | 1.090 | 1.071 | -18.1
NC(=O)c1csc(Cl)c1 + hydrogen chloride, Cl = NC(=O)c1ccsc1 + chlorine, ClCl: reverse of the chlorination of the aromatic ring | 1.083 | 1.066 | -18.0
NC(=O)c1cscc1[N+](=O)[O-] + water, O = NC(=O)c1ccsc1 + nitric acid, O[N+](=O)[O-]: reverse of the nitration of the aromatic ring with nitric acid | 1.100 | 1.019 | -17.2
Cc1ccsc1 + formamide, NC=O = NC(=O)c1ccsc1 + methane, C: reverse of the exchange of groups with methane | -0.356 | -0.240 | 4.1